Calculated enthalpies of homolysis (gas phase, 298.15 K, some bonds left out, ±0.02 eV)

N#Cc1c[nH]c([N+](=O)[O-])n1:

bond: radicals formed; enthalpy of homolysis (eV)
C-C: [C]#N + O=[N+]([O-])c1n[c]c[nH]1; 5.886
C-H: N#Cc1[c][nH]c([N+](=O)[O-])n1 + hydrogen atom, [H]; 5.308
N-H: N#CC1=C[N]C([N+](=O)[O-])=N1 + hydrogen atom, [H]; 4.492
C-N: N#Cc1c[nH][c]n1 + O=[N+][O-]; 3.100

C#Cc1ccc2c(F)c[nH]c2c1:

C-C: [C]#C + Fc1c[nH]c2c[c]ccc12; 6.083
C-F: C#Cc1ccc2[c]c[nH]c2c1 + fluorine atom, [F]; 5.525
C-H: C#Cc1[c]cc2c(F)c[nH]c2c1 + hydrogen atom, [H]; 4.966
C-H: C#Cc1c[c]c2c(F)c[nH]c2c1 + hydrogen atom, [H]; 4.953
C-H: C#Cc1ccc2c(F)[c][nH]c2c1 + hydrogen atom, [H]; 5.240
N-H: C#Cc1ccc2c(c1)[N]C=C2F + hydrogen atom, [H]; 3.813
C-H: C#Cc1[c]c2[nH]cc(F)c2cc1 + hydrogen atom, [H]; 4.989

COc1ccc2cc(CO)oc2c1:

C-O: methyl radical, [CH3] + [O]c1ccc2cc(CO)oc2c1; 2.673
C-O: methoxy radical, C[O] + OCc1cc2cc[c]cc2o1; 4.410
C-C: COc1ccc2c[c]oc2c1 + [CH2]O; 4.689
C-O: [CH2]c1cc2ccc(OC)cc2o1 + hydroxyl radical, [OH]; 3.320
C-H: [CH2]Oc1ccc2cc(CO)oc2c1 + hydrogen atom, [H]; 4.234
C-H: COc1[c]cc2cc(CO)oc2c1 + hydrogen atom, [H]; 4.923
C-H: COc1c[c]c2cc(CO)oc2c1 + hydrogen atom, [H]; 4.919
C-H: COc1ccc2[c]c(CO)oc2c1 + hydrogen atom, [H]; 5.209
C-H: COc1ccc2cc([CH]O)oc2c1 + hydrogen atom, [H]; 3.466
O-H: COc1ccc2cc(C[O])oc2c1 + hydrogen atom, [H]; 4.603
C-H: COc1[c]c2oc(CO)cc2cc1 + hydrogen atom, [H]; 4.996

CC(=O)NCC(=O)NCN:

C-C: methyl radical, [CH3] + NCNC(=O)CN[C]=O; 3.931
C-N: acetyl radical, C[C]=O + [NH]CC(=O)NCN; 4.164
C-N: CC([NH])=O + [CH2]C(=O)NCN; 4.076
C-C: [CH2]NC(C)=O + NCN[C]=O; 3.612
C-N: CC(=O)NC[C]=O + [NH]CN; 4.343
C-N: CC(=O)NCC([NH])=O + [CH2]N; 4.088
C-N: [CH2]NC(=O)CNC(C)=O + amino radical, [NH2]; 3.567
C-H: [CH2]C(=O)NCC(=O)NCN + hydrogen atom, [H]; 4.272
N-H: CC(=O)[N]CC(=O)NCN + hydrogen atom, [H]; 4.705
C-H: CC(=O)N[CH]C(=O)NCN + hydrogen atom, [H]; 3.742
N-H: CC(=O)NCC(=O)[N]CN + hydrogen atom, [H]; 4.743
C-H: CC(=O)NCC(=O)N[CH]N + hydrogen atom, [H]; 4.029
N-H: CC(=O)NCC(=O)NC[NH] + hydrogen atom, [H]; 4.455

C=CC(OC(C)=O)c1cccs1:

C-C: vinyl radical, [CH]=C + CC(=O)O[CH]c1cccs1; 3.684
C-O: C=C[CH]c1cccs1 + CC([O])=O; 2.862
C-O: C=CC([O])c1cccs1 + acetyl radical, C[C]=O; 4.373
C-C: C=CC(O[C]=O)c1cccs1 + methyl radical, [CH3]; 4.060
C-C: C=C[CH]OC(C)=O + [c]1cccs1; 3.949
C-H: [CH]=CC(OC(C)=O)c1cccs1 + hydrogen atom, [H]; 4.848
C-H: C=[C]C(OC(C)=O)c1cccs1 + hydrogen atom, [H]; 4.755
C-H: C=C[C](OC(C)=O)c1cccs1 + hydrogen atom, [H]; 3.346
C-H: [CH2]C(=O)OC(C=C)c1cccs1 + hydrogen atom, [H]; 4.255
C-H: C=CC(OC(C)=O)c1[c]ccs1 + hydrogen atom, [H]; 5.017
C-H: C=CC(OC(C)=O)c1c[c]cs1 + hydrogen atom, [H]; 4.984
C-H: C=CC(OC(C)=O)c1cc[c]s1 + hydrogen atom, [H]; 5.089

CN(C)C1CC(C(C)(C)C)CCC1=O:

C-N: methyl radical, [CH3] + C[N]C1CC(C(C)(C)C)CCC1=O; 3.397
C-N: C[N]C + CC(C)(C)C1C[CH]C(=O)CC1; 3.028
C-C: CN(C)C1C[CH]CCC1=O + tert-butyl radical, C[C](C)C; 3.650
C-C: C[C](C)C1CCC(=O)C(N(C)C)C1 + methyl radical, [CH3]; 3.720
C-H: [CH2]N(C)C1CC(C(C)(C)C)CCC1=O + hydrogen atom, [H]; 4.167
C-H: CN(C)[C]1CC(C(C)(C)C)CCC1=O + hydrogen atom, [H]; 3.442
C-H: CN(C)C1[CH]C(C(C)(C)C)CCC1=O + hydrogen atom, [H]; 4.208
C-H: CN(C)C1C[C](C(C)(C)C)CCC1=O + hydrogen atom, [H]; 4.240
C-H: [CH2]C(C)(C)C1CCC(=O)C(N(C)C)C1 + hydrogen atom, [H]; 4.402
C-H: CN(C)C1CC(C(C)(C)C)[CH]CC1=O + hydrogen atom, [H]; 4.259
C-H: CN(C)C1CC(C(C)(C)C)C[CH]C1=O + hydrogen atom, [H]; 4.001

C=CC(OC=CC1CC1)c1ccc([N+](=O)[O-])cc1:

C-C: vinyl radical, [CH]=C + O=[N+]([O-])c1ccc([CH]OC=CC2CC2)cc1; 3.613
C-O: C=C[CH]c1ccc([N+](=O)[O-])cc1 + [O]C=CC1CC1; 1.600
C-O: C=CC([O])c1ccc([N+](=O)[O-])cc1 + [CH]=CC1CC1; 4.392
C-C: [CH]=COC(C=C)c1ccc([N+](=O)[O-])cc1 + [CH]1CC1; 4.812
C-C: C=C[CH]OC=CC1CC1 + O=[N+]([O-])c1cc[c]cc1; 3.765
C-H: [CH]=CC(OC=CC1CC1)c1ccc([N+](=O)[O-])cc1 + hydrogen atom, [H]; 4.833
C-H: C=[C]C(OC=CC1CC1)c1ccc([N+](=O)[O-])cc1 + hydrogen atom, [H]; 4.795
C-H: C=C[C](OC=CC1CC1)c1ccc([N+](=O)[O-])cc1 + hydrogen atom, [H]; 3.294
C-H: C=CC(O[C]=CC1CC1)c1ccc([N+](=O)[O-])cc1 + hydrogen atom, [H]; 4.685
C-H: C=CC(OC=[C]C1CC1)c1ccc([N+](=O)[O-])cc1 + hydrogen atom, [H]; 4.643
C-H: C=CC(OC=C[C]1CC1)c1ccc([N+](=O)[O-])cc1 + hydrogen atom, [H]; 4.146
C-H: C=CC(OC=CC1[CH]C1)c1ccc([N+](=O)[O-])cc1 + hydrogen atom, [H]; 4.702
C-H: C=CC(OC=CC1CC1)c1[c]cc([N+](=O)[O-])cc1 + hydrogen atom, [H]; 4.912
C-H: C=CC(OC=CC1CC1)c1c[c]c([N+](=O)[O-])cc1 + hydrogen atom, [H]; 5.005

hydroxyacetylene, C#CO:

C-O: [C]#C + hydroxyl radical, [OH]; 5.309
C-H: [C]#CO + hydrogen atom, [H]; 5.537
O-H: C#C[O] + hydrogen atom, [H]; 3.127